# Vibrations (computed, isolated molecules, harmonic)

## O=C(O)C/N=C/C=C\CF, C6H8FNO2

Harmonic vibrations (cm^-1): 32, 53, 73, 104, 147, 176, 236, 294, 374, 431, 442, 560, 580, 657, 730, 758, 772, 886, 908, 966, 1003, 1032, 1043, 1067, 1091, 1158, 1232, 1247, 1270, 1285, 1329, 1374, 1418, 1432, 1450, 1463, 1502, 1671, 1716, 1851, 3039, 3045, 3088, 3092, 3131, 3155, 3183, 3613
Zero-point energy: 365.8 kJ/mol
Entropy at 298.15 K (vibrations below 60 cm^-1 counted as 60): 426.8 J/(mol K)
Rotational constants (GHz): 3.595, 0.472, 0.430

## O=C(O)C/N=C\C=C/OC(F)(F)F, C6H6F3NO3

Harmonic vibrations (cm^-1): 17, 25, 53, 64, 95, 105, 141, 185, 277, 328, 435, 440, 476, 520, 526, 582, 614, 626, 632, 689, 770, 776, 788, 902, 906, 933, 945, 1013, 1019, 1086, 1174, 1228, 1244, 1251, 1257, 1282, 1328, 1343, 1394, 1434, 1448, 1461, 1675, 1711, 1850, 3040, 3093, 3158, 3214, 3232, 3579
Zero-point energy: 337.1 kJ/mol
Entropy at 298.15 K (vibrations below 60 cm^-1 counted as 60): 476.0 J/(mol K)
Rotational constants (GHz): 2.991, 0.218, 0.211